Computed tautomers (gas phase, 298.15 K, ±0.5 kcal/mol)

tautomer A	tautomer B	ΔH (A to B) (kcal/mol)	ΔG (A to B) (kcal/mol)
CC(=O)OC(C)(C)CC=O	C=C(O)OC(C)(C)C=CO	34.7	35.5
CC(=O)OC(C)(C)CC=O	C=C(O)OC(C)(C)CC=O	25.8	27.1
CC(=O)OC(C)(C)CC=O	CC(=O)OC(C)(C)C=CO	6.4	7.0
CC(=O)OC(C)(C)CCN	C=C(O)OC(C)(C)CCN	22.8	25.1
CC(=O)OC(C)(C)CCO	C=C(O)OC(C)(C)CCO	24.4	26.2
CC(=O)OC(C)(C)CCl	C=C(O)OC(C)(C)CCl	27.0	28.1